# Enthalpies of isomers, calculated (gas phase, 298.15 K, from a machine-learned potential, ±0.2 kcal/mol)

## C6H7NO

isomer: relative enthalpy (kcal/mol)
C=C(C)[C@@H]1O[C@H]1C#N: 0.0
C=C(C)[C@@H]1O[C@@H]1C#N: 0.2

## C13H16N3O2PS

CP(C)[C@@]1(S)[C@H](CO)[C@@]1(C=O)CC#Cc1ncncn1: 0.0
CP(C)[C@@]1(S)[C@@H](CO)[C@]1(C=O)CC#Cc1ncncn1: 0.7
CP(C)[C@@]1(S)[C@H](CO)[C@]1(C=O)CC#Cc1ncncn1: 0.9
CP(C)[C@@]1(S)[C@@H](CO)[C@@]1(C=O)CC#Cc1ncncn1: 0.9